Vibrations of NS(=O)(=O)c1cccc(CN[C@@H]2CC[C@@H]2CCO)c1, C13H20N2O3S (calculated, isolated molecules, harmonic)

Frequencies (harmonic, cm-1): 20, 31, 51, 61, 87, 114, 135, 139, 147, 162, 177, 185, 237, 254, 299, 311, 319, 339, 360, 387, 433, 441, 462, 482, 498, 510, 533, 551, 576, 618, 646, 653, 705, 708, 747, 782, 794, 813, 873, 887, 906, 908, 927, 933, 945, 955, 972, 998, 1004, 1016, 1051, 1070, 1084, 1096, 1098, 1109, 1117, 1126, 1150, 1180, 1188, 1191, 1193, 1212, 1231, 1242, 1258, 1264, 1278, 1290, 1295, 1329, 1335, 1342, 1369, 1384, 1395, 1396, 1416, 1440, 1463, 1482, 1487, 1494, 1503, 1514, 1515, 1517, 1592, 1627, 1647, 2994, 3031, 3037, 3040, 3050, 3064, 3068, 3072, 3092, 3094, 3116, 3130, 3173, 3174, 3200, 3221, 3526, 3532, 3645, 3790
Zero-point energy: 862 kJ/mol
Entropy at 298.15 K (vibrations below 60 cm^-1 counted as 60): 582.6 J/(mol K)
Rotational constants (GHz): 0.509, 0.259, 0.210